# Calculated bonds broken and formed (gas phase, 298.15 K, bond dissociation enthalpies in kcal/mol, from a machine-learned potential, ±0.5 kcal/mol)

ON=Cn1nccn1 + N (ammonia) → Nc1cnn(C=NO)n1 + [H][H] (hydrogen); broken C-H in ON=Cn1nccn1 120.6, N-H in N (ammonia) 107.2; formed C-N in Nc1cnn(C=NO)n1 112.7, H-H in [H][H] (hydrogen) 104.1; ΔH 227.8 - 216.8 = 11.0 kcal/mol